Deprotonation enthalpies, calculated (gas phase, 298.15 K, ±2 kJ/mol)

C#Cc1cccc(NCC)c1

ion formed,atom,deprotonation enthalpy (kJ/mol)
C#Cc1cccc([N-]CC)c1,N,1503.6
[C-]#Cc1cccc(NCC)c1,C,1560.5

C#Cc1cccc(NCCC)c1

ion formed,atom,deprotonation enthalpy (kJ/mol)
C#Cc1cccc([N-]CCC)c1,N,1499.9
[C-]#Cc1cccc(NCCC)c1,C,1560.6

C#Cc1cccc(NCCN)c1

ion formed,atom,deprotonation enthalpy (kJ/mol)
C#Cc1cccc([N-]CCN)c1,N,1491.1
[C-]#Cc1cccc(NCCN)c1,C,1559.1
C#Cc1cccc(NCC[NH-])c1,N,1589.7

C#Cc1cccc(NCCO)c1

ion formed,atom,deprotonation enthalpy (kJ/mol)
C#Cc1cccc([N-]CCO)c1,N,1468.3
C#Cc1cccc(NCC[O-])c1,O,1506.5
[C-]#Cc1cccc(NCCO)c1,C,1548.1

C#Cc1cccc(NCN(C)C)c1

ion formed,atom,deprotonation enthalpy (kJ/mol)
C#Cc1cccc([N-]CN(C)C)c1,N,1494.0
[C-]#Cc1cccc(NCN(C)C)c1,C,1559.9

C#Cc1cccc(NCO)c1

ion formed,atom,deprotonation enthalpy (kJ/mol)
C#Cc1cccc([N-]CO)c1,N,1485.5
C#Cc1cccc(NC[O-])c1,O,1509.5
[C-]#Cc1cccc(NCO)c1,C,1544.4

C#Cc1cccc(NCOC(C)=O)c1

ion formed,atom,deprotonation enthalpy (kJ/mol)
C#Cc1cccc([N-]COC(C)=O)c1,N,1480.5
C#Cc1cccc(NCOC([CH2-])=O)c1,C,1519.0
[C-]#Cc1cccc(NCOC(C)=O)c1,C,1549.8

C#Cc1cccc(NCOC)c1

ion formed,atom,deprotonation enthalpy (kJ/mol)
C#Cc1cccc([N-]COC)c1,N,1491.4
[C-]#Cc1cccc(NCOC)c1,C,1554.6